# Conformers of COC(=O)/N=C\C=C/c1cccs1 (computed, isolated molecules, atoms numbered as in the SMILES, hydrogens last, from a machine-learned potential, ±0.1 kcal/mol)

conformer,shape,ΔE (kcal/mol)
1,C1-O2-C3-O4 0°; O2-C3-N5-C6 104°; N5-C6-C7-C8 -168°; C7-C8-C9-C10 32°,0.00
2,C1-O2-C3-O4 1°; O2-C3-N5-C6 -108°; N5-C6-C7-C8 -169°; C7-C8-C9-C10 33°,0.13
3,C1-O2-C3-O4 1°; O2-C3-N5-C6 -101°; N5-C6-C7-C8 -170°; C7-C8-C9-C10 34°,0.14